Computed bond strengths (isolated molecules, 298.15 K, ±1.9 kJ/mol):

C=CC1CCCC(C#N)O1

bond,radicals formed,bond dissociation enthalpy (kJ/mol)
C-C,[CH]=C + N#CC1CCC[CH]O1,417
C-C,C=CC1CCC[CH]O1 + [C]#N,482
C-H,[CH]=CC1CCCC(C#N)O1 + [H],467
C-H,C=[C]C1CCCC(C#N)O1 + [H],459
C-H,C=C[C]1CCCC(C#N)O1 + [H],347
C-H,C=CC1[CH]CCC(C#N)O1 + [H],422
C-H,C=CC1C[CH]CC(C#N)O1 + [H],417
C-H,C=CC1CC[CH]C(C#N)O1 + [H],424
C-H,C=CC1CCC[C](C#N)O1 + [H],370

O=CCC(C=O)CCO

bond,radicals formed,bond dissociation enthalpy (kJ/mol)
C-C,[CH]=O + [CH2]C(C=O)CCO,350
C-C,[CH2]C=O + O=C[CH]CCO,303
C-C,O=CC[CH]CCO + [CH]=O,337
C-C,O=C[CH]CC=O + [CH2]CO,338
C-C,[CH2]C(C=O)CC=O + [CH2]O,362
C-O,[CH2]CC(C=O)CC=O + [OH],395
C-H,O=[C]CC(C=O)CCO + [H],372
C-H,O=C[CH]C(C=O)CCO + [H],381
C-H,O=CC[C](C=O)CCO + [H],363
C-H,O=[C]C(CC=O)CCO + [H],378
C-H,O=CCC([CH]CO)C=O + [H],412
C-H,O=CCC(C=O)C[CH]O + [H],395
O-H,[O]CCC(C=O)CC=O + [H],445

C=CP(=O)(OC)OC

bond,radicals formed,bond dissociation enthalpy (kJ/mol)
C-P,[CH]=C + CO[P](=O)OC,423
O-P,C=C[P](=O)OC + C[O],458
C-O,C=CP([O])(=O)OC + [CH3],379
C-H,[CH]=CP(=O)(OC)OC + [H],462
C-H,C=[C]P(=O)(OC)OC + [H],454
C-H,[CH2]OP(=O)(C=C)OC + [H],414

COC(=O)CC=O

bond,radicals formed,bond dissociation enthalpy (kJ/mol)
C-O,[CH3] + [O]C(=O)CC=O,374
C-O,C[O] + O=[C]CC=O,421
C-C,CO[C]=O + [CH2]C=O,354
C-C,[CH2]C(=O)OC + [CH]=O,325
C-H,[CH2]OC(=O)CC=O + [H],418
C-H,COC(=O)[CH]C=O + [H],379
C-H,COC(=O)C[C]=O + [H],376

Cc1cnnc(F)n1

bond,radicals formed,bond dissociation enthalpy (kJ/mol)
C-C,[CH3] + Fc1n[c]cnn1,424
C-F,Cc1cnn[c]n1 + [F],537
C-H,[CH2]c1cnnc(F)n1 + [H],383
C-H,Cc1[c]nnc(F)n1 + [H],461

CC(CN)N=[N+]=[N-]

bond,radicals formed,bond dissociation enthalpy (kJ/mol)
C-C,[CH3] + [N-]=[N+]=N[CH]CN,348
C-C,C[CH]N=[N+]=[N-] + [CH2]N,313
C-N,[CH2]C(C)N=[N+]=[N-] + [NH2],367
C-N,C[CH]CN + [N]=[N+]=[N-],312
C-H,[CH2]C(CN)N=[N+]=[N-] + [H],429
C-H,C[C](CN)N=[N+]=[N-] + [H],379
C-H,CC([CH]N)N=[N+]=[N-] + [H],385
N-H,CC(C[NH])N=[N+]=[N-] + [H],420

CC(=O)Oc1nc(N)c[nH]1

bond,radicals formed,bond dissociation enthalpy (kJ/mol)
C-C,[CH3] + Nc1c[nH]c(O[C]=O)n1,403
C-O,C[C]=O + Nc1c[nH]c([O])n1,238
C-O,CC([O])=O + Nc1c[nH][c]n1,445
C-N,CC(=O)Oc1n[c]c[nH]1 + [NH2],455
C-H,[CH2]C(=O)Oc1nc(N)c[nH]1 + [H],409
N-H,CC(=O)Oc1nc([NH])c[nH]1 + [H],358
C-H,CC(=O)Oc1nc(N)[c][nH]1 + [H],467
N-H,CC(=O)OC1=NC(N)=C[N]1 + [H],338

CC(=O)NC(N)=S

bond,radicals formed,bond dissociation enthalpy (kJ/mol)
C-C,[CH3] + NC(=S)N[C]=O,381
C-N,C[C]=O + [NH]C(N)=S,378
C-N,CC([NH])=O + N[C]=S,423
C-N,CC(=O)N[C]=S + [NH2],413
C-H,[CH2]C(=O)NC(N)=S + [H],410
N-H,CC(=O)[N]C(N)=S + [H],393
N-H,CC(=O)NC([NH])=S + [H],413